Calculated conformers (isolated molecules, atoms numbered as in the SMILES, hydrogens last, ±0.1 kcal/mol)

**N#CCOC(=O)CCc1ccccc1**

conformer	shape	ΔE (kcal/mol)
1	C2-C3-O4-C5 75°; C3-O4-C5-O6 0°; O4-C5-C7-C8 115°; C5-C7-C8-C9 -64°; C7-C8-C9-C10 89°	0.00
2	C2-C3-O4-C5 -80°; C3-O4-C5-O6 0°; O4-C5-C7-C8 134°; C5-C7-C8-C9 -64°; C7-C8-C9-C10 96°	0.47
3	C2-C3-O4-C5 179°; C3-O4-C5-O6 0°; O4-C5-C7-C8 145°; C5-C7-C8-C9 -68°; C7-C8-C9-C10 97°	0.60
4	C2-C3-O4-C5 -179°; C3-O4-C5-O6 2°; O4-C5-C7-C8 120°; C5-C7-C8-C9 -61°; C7-C8-C9-C10 96°	0.60
5	C2-C3-O4-C5 179°; C3-O4-C5-O6 1°; O4-C5-C7-C8 134°; C5-C7-C8-C9 -64°; C7-C8-C9-C10 97°	0.61

**N#CCOC(=O)CCl**

conformer	shape	ΔE (kcal/mol)
1	C2-C3-O4-C5 80°; C3-O4-C5-O6 3°; O4-C5-C7-Cl8 -169°	0.00
2	C2-C3-O4-C5 -79°; C3-O4-C5-O6 1°; O4-C5-C7-Cl8 62°	0.01
3	C2-C3-O4-C5 -179°; C3-O4-C5-O6 0°; O4-C5-C7-Cl8 179°	0.02
4	C2-C3-O4-C5 -179°; C3-O4-C5-O6 3°; O4-C5-C7-Cl8 69°	0.33
5	C2-C3-O4-C5 76°; C3-O4-C5-O6 2°; O4-C5-C7-Cl8 57°	0.47

12
N#CCOC(=O)CCl conformer 1, 0.00 kcal/mol
N -2.285 -0.069 -2.338
C -2.009 0.007 -1.219
C -1.668 0.075 0.206
O -0.383 -0.492 0.450
C 0.656 0.336 0.169
O 0.529 1.466 -0.195
C 1.941 -0.428 0.374
Cl 3.348 0.628 0.342
H -1.696 1.112 0.534
H -2.372 -0.522 0.777
H 1.907 -0.951 1.324
H 2.033 -1.161 -0.424

12
N#CCOC(=O)CCl conformer 2, 0.01 kcal/mol
N -2.110 2.530 -0.333
C -1.050 2.080 -0.426
C 0.295 1.514 -0.578
O 0.249 0.091 -0.654
C 0.110 -0.525 0.538
O 0.011 0.054 1.584
C 0.070 -2.022 0.379
Cl 1.585 -2.625 -0.322
H 0.725 1.847 -1.516
H 0.915 1.831 0.257
H -0.059 -2.470 1.357
H -0.740 -2.304 -0.287

12
N#CCOC(=O)CCl conformer 3, 0.02 kcal/mol
N -2.477 -2.269 1.664
C -1.482 -1.850 1.255
C -0.201 -1.360 0.750
O -0.438 -0.087 0.147
C 0.678 0.464 -0.384
O 1.754 -0.054 -0.355
C 0.309 1.797 -0.990
Cl 1.699 2.611 -1.695
H 0.205 -2.057 0.019
H 0.512 -1.265 1.567
H -0.440 1.640 -1.760
H -0.120 2.430 -0.218

12
N#CCOC(=O)CCl conformer 4, 0.33 kcal/mol
N 2.698 -2.114 1.432
C 2.146 -1.357 0.757
C 1.490 -0.396 -0.127
O 0.114 -0.335 0.252
C -0.609 0.506 -0.509
O -0.161 1.111 -1.444
C -2.038 0.577 -0.039
Cl -2.112 1.402 1.533
H 1.585 -0.714 -1.163
H 1.951 0.584 -0.025
H -2.611 1.153 -0.754
H -2.451 -0.418 0.088

**N#CCOC(=O)C[N+](=O)[O-]**

conformer	shape	ΔE (kcal/mol)
1	C2-C3-O4-C5 78°; C3-O4-C5-O6 -2°; O4-C5-C7-N8 -41°; C5-C7-N8-O9 124°	0.00
2	C2-C3-O4-C5 180°; C3-O4-C5-O6 0°; O4-C5-C7-N8 -180°; C5-C7-N8-O9 -90°	0.13
3	C2-C3-O4-C5 -79°; C3-O4-C5-O6 -2°; O4-C5-C7-N8 168°; C5-C7-N8-O9 -80°	0.17

14
N#CCOC(=O)C[N+](=O)[O-] conformer 1, 0.00 kcal/mol
N 2.614 -1.817 -1.871
C 1.509 -1.505 -1.744
C 0.101 -1.131 -1.575
O -0.140 -0.622 -0.263
C 0.251 0.652 -0.080
O 0.791 1.327 -0.906
C -0.029 1.105 1.333
N -1.357 0.611 1.798
O -1.390 -0.053 2.818
O -2.315 0.932 1.114
H -0.171 -0.391 -2.324
H -0.526 -2.012 -1.668
H 0.724 0.717 2.013
H -0.061 2.188 1.354

14
N#CCOC(=O)C[N+](=O)[O-] conformer 2, 0.13 kcal/mol
N -2.336 -3.547 0.372
C -1.667 -2.654 0.672
C -0.822 -1.537 1.086
O -0.533 -0.767 -0.086
C 0.239 0.306 0.164
O 0.656 0.608 1.243
C 0.484 1.050 -1.127
N 1.345 2.227 -0.843
O 0.777 3.265 -0.552
O 2.549 2.053 -0.907
H 0.100 -1.904 1.531
H -1.341 -0.923 1.820
H -0.455 1.409 -1.537
H 1.003 0.413 -1.836

14
N#CCOC(=O)C[N+](=O)[O-] conformer 3, 0.17 kcal/mol
N 2.578 0.363 2.572
C 1.873 0.934 1.857
C 0.967 1.673 0.972
O -0.199 0.901 0.674
C -0.012 -0.042 -0.274
O 1.008 -0.222 -0.868
C -1.287 -0.834 -0.435
N -1.184 -1.668 -1.661
O -1.394 -1.100 -2.719
O -0.891 -2.841 -1.514
H 1.489 1.939 0.056
H 0.609 2.563 1.477
H -2.138 -0.170 -0.551
H -1.418 -1.497 0.415

**N#CCOC(=O)Cc1ccc(N)cc1**

conformer	shape	ΔE (kcal/mol)
1	C2-C3-O4-C5 178°; C3-O4-C5-O6 3°; O4-C5-C7-C8 83°; C5-C7-C8-C9 80°; C10-C11-N12-H21 -158°	0.00
2	C2-C3-O4-C5 180°; C3-O4-C5-O6 3°; O4-C5-C7-C8 82°; C5-C7-C8-C9 -96°; C10-C11-N12-H21 -26°	0.04
3	C2-C3-O4-C5 77°; C3-O4-C5-O6 4°; O4-C5-C7-C8 82°; C5-C7-C8-C9 64°; C10-C11-N12-H21 -157°	0.05
4	C2-C3-O4-C5 -81°; C3-O4-C5-O6 2°; O4-C5-C7-C8 82°; C5-C7-C8-C9 78°; C10-C11-N12-H21 -26°	0.13

**N#CCOC(=O)Cc1ccc([N+](=O)[O-])cc1**

conformer	shape	ΔE (kcal/mol)
1	C2-C3-O4-C5 75°; C3-O4-C5-O6 5°; O4-C5-C7-C8 80°; C5-C7-C8-C9 67°; C10-C11-N12-O13 -180°	0.00
2	C2-C3-O4-C5 -80°; C3-O4-C5-O6 0°; O4-C5-C7-C8 80°; C5-C7-C8-C9 77°; C10-C11-N12-O13 -180°	0.03
3	C2-C3-O4-C5 180°; C3-O4-C5-O6 2°; O4-C5-C7-C8 85°; C5-C7-C8-C9 80°; C10-C11-N12-O13 -1°	0.05
4	C2-C3-O4-C5 179°; C3-O4-C5-O6 2°; O4-C5-C7-C8 79°; C5-C7-C8-C9 90°; C10-C11-N12-O13 1°	0.05

**N#Cc1ccc(CC(=O)OCC2CCC2)cc1**

conformer	shape	ΔE (kcal/mol)
1	C5-C6-C7-C8 -82°; C6-C7-C8-O9 97°; C7-C8-O10-C11 170°; C8-O10-C11-C12 -100°; O10-C11-C12-C13 -53°	0.00
2	C5-C6-C7-C8 -83°; C6-C7-C8-O9 109°; C7-C8-O10-C11 175°; C8-O10-C11-C12 -168°; O10-C11-C12-C13 -53°	1.02
3	C5-C6-C7-C8 93°; C6-C7-C8-O9 103°; C7-C8-O10-C11 174°; C8-O10-C11-C12 -165°; O10-C11-C12-C13 172°	1.19
4	C5-C6-C7-C8 -75°; C6-C7-C8-O9 88°; C7-C8-O10-C11 176°; C8-O10-C11-C12 179°; O10-C11-C12-C13 52°	1.24
5	C5-C6-C7-C8 101°; C6-C7-C8-O9 89°; C7-C8-O10-C11 174°; C8-O10-C11-C12 180°; O10-C11-C12-C13 171°	1.25